Electron affinities of radicals, computed (isolated molecules, 298.15 K, machine-learned potential, ±3 kJ/mol)

radical	anion	electron affinity (kJ/mol)
[CH2]C(=O)NCNS(=O)(=O)Cc1ccccc1	[CH2-]C(=O)NCNS(=O)(=O)Cc1ccccc1	203
CC(=O)[N]CNS(=O)(=O)Cc1ccccc1	CC(=O)[N-]CNS(=O)(=O)Cc1ccccc1	335
CC(=O)NC[N]S(=O)(=O)Cc1ccccc1	CC(=O)NC[N-]S(=O)(=O)Cc1ccccc1	344
CC(=O)NCNS(=O)(=O)[CH]c1ccccc1	CC(=O)NCNS(=O)(=O)[CH-]c1ccccc1	243
COC(=O)C1=C[N]C(C(=O)OC)=N1	COC(=O)c1c[n-]c(C(=O)OC)n1	357
O=C[CH]C=Cc1cccc(S)c1	O=C[CH-]C=Cc1cccc(S)c1	222
O=CCC=Cc1cccc([S])c1	O=CCC=Cc1cccc([S-])c1	249